## Calculated bonds broken and formed (isolated molecules, 298.15 K, bond dissociation enthalpies in kJ/mol, machine-learned potential, ±3 kJ/mol)

C=CC(OCC=Cc1ccc(C)cc1)C1CCC1 + hydrogen fluoride (F) → C=CC(OCC=Cc1ccc(F)cc1)C1CCC1 + methane (C); broken C-C in C=CC(OCC=Cc1ccc(C)cc1)C1CCC1 433.4, F-H in hydrogen fluoride (F) 570.3; formed C-F in C=CC(OCC=Cc1ccc(F)cc1)C1CCC1 531.6, C-H in methane (C) 438.0; ΔH 1003.7 - 969.6 = 34.1 kJ/mol

C=CC(OCC=Cc1ccc(N)cc1)C1CCC1 + chloromethane (CCl) → COCC=Cc1ccc(N)cc1 + C=CC(Cl)C1CCC1; broken O-C in C=CC(OCC=Cc1ccc(N)cc1)C1CCC1 306.2, C-Cl in chloromethane (CCl) 349.7; formed O-C in COCC=Cc1ccc(N)cc1 350.0, C-Cl in C=CC(Cl)C1CCC1 299.1; ΔH 655.9 - 649.1 = 6.8 kJ/mol